## Bonds broken and formed (calculated, isolated molecules, 298.15 K, bond dissociation enthalpies in kcal/mol, from a machine-learned potential, ±0.6 kcal/mol)

Cc1cc2cccc(C=O)c2[nH]1 + hydrogen bromide (Br) -> bromomethane (CBr) + O=Cc1cccc2cc[nH]c12; broken C-C in Cc1cc2cccc(C=O)c2[nH]1 111.9, Br-H in hydrogen bromide (Br) 87.2; formed C-Br in bromomethane (CBr) 70.2, C-H in O=Cc1cccc2cc[nH]c12 119.4; ΔH 199.1 - 189.6 = 9.5 kcal/mol

N=C(C[N+](=O)[O-])OCC=O + hydrogen fluoride (F) -> O=[N+]([O-])CF + N=COCC=O; broken C-C in N=C(C[N+](=O)[O-])OCC=O 91.8, F-H in hydrogen fluoride (F) 136.3; formed C-F in O=[N+]([O-])CF 108.8, C-H in N=COCC=O 101.9; ΔH 228.1 - 210.7 = 17.4 kcal/mol

C=CCCC(C)OC(=O)CC=O + hydrogen fluoride (F) -> C=CCF + CC(C)OC(=O)CC=O; broken C-C in C=CCCC(C)OC(=O)CC=O 76.9, F-H in hydrogen fluoride (F) 136.3; formed C-F in C=CCF 97.3, C-H in CC(C)OC(=O)CC=O 102.8; ΔH 213.2 - 200.1 = 13.1 kcal/mol

CCc1cccc(CCC(=O)O)c1 + ammonia (N) -> methylamine (CN) + Cc1cccc(CCC(=O)O)c1; broken C-C in CCc1cccc(CCC(=O)O)c1 77.8, N-H in ammonia (N) 107.2; formed C-N in methylamine (CN) 84.2, C-H in Cc1cccc(CCC(=O)O)c1 89.7; ΔH 185.0 - 173.9 = 11.1 kcal/mol

COC1Cc2conc21 + hydrogen chloride (Cl) -> COC1c2nocc2C1Cl + hydrogen ([H][H]); broken C-H in COC1Cc2conc21 94.5, Cl-H in hydrogen chloride (Cl) 103.0; formed C-Cl in COC1c2nocc2C1Cl 77.1, H-H in hydrogen ([H][H]) 104.1; ΔH 197.5 - 181.2 = 16.3 kcal/mol